Isomers, computed (isolated molecules, 298.15 K)

**C10H18N6O6S (±0.3 kcal/mol)**

isomer                                                           ΔH relative to the lowest isomer listed (kcal/mol)
CO[C@@H]1C[C@@H](NC(=O)Nc2ncn[nH]2)O[C@@H]1O[C@@H](C)S(N)(=O)=O  8.3
CO[C@@H]1C[C@H](NC(=O)Nc2ncn[nH]2)O[C@@H]1O[C@@H](C)S(N)(=O)=O   0.0
CO[C@@H]1C[C@@H](NC(=O)Nc2ncn[nH]2)O[C@H]1O[C@@H](C)S(N)(=O)=O   4.3
CO[C@@H]1C[C@@H](NC(=O)Nc2ncn[nH]2)O[C@H]1O[C@H](C)S(N)(=O)=O    5.9

**C11H19NO2 (±0.2 kcal/mol)**

isomer                                    ΔH relative to the lowest isomer listed (kcal/mol)
C1C[C@@H]2CC[C@@H]3CNCO[C@H]3[C@H]2CO1    2.8
C1C[C@@H]2CC[C@@H]3CNCO[C@@H]3[C@H]2CO1   3.6
C1C[C@@H]2CC[C@H]3CNCO[C@@H]3[C@@H]2CO1   2.0
C1C[C@@H]2CC[C@@H]3CNCO[C@@H]3[C@@H]2CO1  0.0

**C7H10F2N4O2S (±0.3 kcal/mol)**

isomer                                     ΔH relative to the lowest isomer listed (kcal/mol)
NS(=O)(=O)[C@@H](n1ccnc1)[C@@]1(C(F)F)CN1  0.0
NS(=O)(=O)[C@@H](n1ccnc1)[C@]1(C(F)F)CN1   1.3

**C12H11N7O4S (±1 kcal/mol)**

isomer                                                          ΔH relative to the lowest isomer listed (kcal/mol)
C[C@@H](C#N)[C@@]1(/C=N/O)c2nnoc2[C@H](C(=O)N/C=N/O)S[C@H]1C#N  129.4
O=S(=O)(Nc1n[nH]c2ccccc12)[C@@H](/C=N\O)Oc1nccnn1               100.0
Nc1nc(NC(=O)c2cnc(S(N)(=O)=O)c3c(N)ccnc23)co1                   0.0